Tautomers, calculated (isolated molecules, 298.15 K, from a machine-learned potential, ±0.5 kcal/mol)

tautomer A: tautomer B; ΔH (A to B) (kcal/mol); ΔG (A to B) (kcal/mol); B at equilibrium (%)
- C=C(O)NC1CCN(CN)CC1: CC(=O)NC1CCN(CN)CC1; -26.1; -27.1; >99
- CC(O)=NC1CCN(CN)CC1: CC(=O)NC1CCN(CN)CC1; -14.6; -15.4; >99